**Computed bond dissociation enthalpies (gas phase, 298.15 K, ±0.5 kcal/mol)**

CNC[N+](=O)[O-]:

| bond | radicals formed | bond dissociation enthalpy (kcal/mol) |
| --- | --- | --- |
| C-N | [CH3] + [NH]C[N+](=O)[O-] | 85.1 |
| C-N | C[NH] + [CH2][N+](=O)[O-] | 87.8 |
| C-H | [CH2]NC[N+](=O)[O-] + [H] | 95.3 |
| N-H | C[N]C[N+](=O)[O-] + [H] | 101.5 |
| C-H | CN[CH][N+](=O)[O-] + [H] | 83.9 |
| C-N | [CH2]NC + O=[N+][O-] | 58.3 |

Cc1cc(CO)no1:

| bond | radicals formed | bond dissociation enthalpy (kcal/mol) |
| --- | --- | --- |
| C-C | [CH3] + OCc1c[c]on1 | 112.5 |
| C-C | Cc1c[c]no1 + [CH2]O | 104.4 |
| C-O | [CH2]c1cc(C)on1 + [OH] | 84.0 |
| C-H | [CH2]c1cc(CO)no1 + [H] | 90.3 |
| C-H | Cc1[c]c(CO)no1 + [H] | 121.4 |
| C-H | Cc1cc([CH]O)no1 + [H] | 83.0 |
| O-H | Cc1cc(C[O])no1 + [H] | 106.0 |

CCNC(=O)OCF:

| bond | radicals formed | bond dissociation enthalpy (kcal/mol) |
| --- | --- | --- |
| C-C | [CH3] + [CH2]NC(=O)OCF | 84.7 |
| C-N | [CH2]C + [NH]C(=O)OCF | 97.8 |
| C-N | CC[NH] + O=[C]OCF | 103.1 |
| C-O | CCN[C]=O + [O]CF | 95.1 |
| C-O | CCNC([O])=O + [CH2]F | 94.9 |
| C-F | [CH2]OC(=O)NCC + [F] | 115.8 |
| C-H | [CH2]CNC(=O)OCF + [H] | 102.5 |
| C-H | C[CH]NC(=O)OCF + [H] | 93.9 |
| N-H | CC[N]C(=O)OCF + [H] | 109.6 |
| C-H | CCNC(=O)O[CH]F + [H] | 101.8 |